Bond dissociation enthalpies (computed, gas phase, 298.15 K, from a machine-learned potential, ±0.02 eV)

**CC(C)c1cccs1**

| bond | radicals formed | bond dissociation enthalpy (eV) |
| --- | --- | --- |
| C-C | [CH3] + C[CH]c1cccs1 | 3.204 |
| C-H | C[C](C)c1cccs1 + [H] | 3.599 |
| C-H | [CH2]C(C)c1cccs1 + [H] | 4.419 |
| C-C | C[CH]C + [c]1cccs1 | 4.609 |
| C-H | CC(C)c1c[c]cs1 + [H] | 4.997 |
| C-H | CC(C)c1[c]ccs1 + [H] | 4.997 |
| C-H | CC(C)c1cc[c]s1 + [H] | 5.093 |

**CCc1ccc(C)s1**

| bond | radicals formed | bond dissociation enthalpy (eV) |
| --- | --- | --- |
| C-C | [CH3] + [CH2]c1ccc(C)s1 | 3.223 |
| C-H | C[CH]c1ccc(C)s1 + [H] | 3.632 |
| C-H | [CH2]c1ccc(CC)s1 + [H] | 3.748 |
| C-H | [CH2]Cc1ccc(C)s1 + [H] | 4.407 |
| C-C | [CH2]C + Cc1cc[c]s1 | 4.642 |
| C-C | CCc1cc[c]s1 + [CH3] | 4.683 |
| C-H | CCc1[c]cc(C)s1 + [H] | 4.988 |
| C-H | CCc1c[c]c(C)s1 + [H] | 4.989 |

**CCc1ccc(CN)s1**

| bond | radicals formed | bond dissociation enthalpy (eV) |
| --- | --- | --- |
| C-N | [CH2]c1ccc(CC)s1 + [NH2] | 3.044 |
| C-C | [CH3] + [CH2]c1ccc(CN)s1 | 3.231 |
| C-H | CCc1ccc([CH]N)s1 + [H] | 3.446 |
| C-H | C[CH]c1ccc(CN)s1 + [H] | 3.636 |
| C-C | CCc1cc[c]s1 + [CH2]N | 4.345 |
| N-H | CCc1ccc(C[NH])s1 + [H] | 4.374 |
| C-H | [CH2]Cc1ccc(CN)s1 + [H] | 4.408 |
| C-C | [CH2]C + NCc1cc[c]s1 | 4.636 |
| C-H | CCc1[c]cc(CN)s1 + [H] | 4.987 |
| C-H | CCc1c[c]c(CN)s1 + [H] | 4.987 |

**CCc1ccc(O)s1**

| bond | radicals formed | bond dissociation enthalpy (eV) |
| --- | --- | --- |
| O-H | CCc1ccc([O])s1 + [H] | 2.986 |
| C-C | [CH3] + [CH2]c1ccc(O)s1 | 3.205 |
| C-H | C[CH]c1ccc(O)s1 + [H] | 3.621 |
| C-H | [CH2]Cc1ccc(O)s1 + [H] | 4.405 |
| C-C | [CH2]C + Oc1cc[c]s1 | 4.658 |
| C-O | CCc1cc[c]s1 + [OH] | 4.781 |
| C-H | CCc1[c]cc(O)s1 + [H] | 4.983 |
| C-H | CCc1c[c]c(O)s1 + [H] | 5.038 |

**CN(C)c1ccc(N)s1**

| bond | radicals formed | bond dissociation enthalpy (eV) |
| --- | --- | --- |
| C-N | [CH3] + C[N]c1ccc(N)s1 | 2.452 |
| N-H | CN(C)c1ccc([NH])s1 + [H] | 3.260 |
| C-H | [CH2]N(C)c1ccc(N)s1 + [H] | 3.921 |
| C-N | C[N]C + Nc1cc[c]s1 | 4.208 |
| C-N | CN(C)c1cc[c]s1 + [NH2] | 4.481 |
| C-H | CN(C)c1c[c]c(N)s1 + [H] | 4.982 |
| C-H | CN(C)c1[c]cc(N)s1 + [H] | 4.993 |

**CN(C)c1ccc(O)s1**

| bond | radicals formed | bond dissociation enthalpy (eV) |
| --- | --- | --- |
| C-N | [CH3] + C[N]c1ccc(O)s1 | 2.511 |
| O-H | CN(C)c1ccc([O])s1 + [H] | 2.683 |
| C-H | [CH2]N(C)c1ccc(O)s1 + [H] | 3.937 |
| C-N | C[N]C + Oc1cc[c]s1 | 4.231 |
| C-O | CN(C)c1cc[c]s1 + [OH] | 4.745 |
| C-H | CN(C)c1[c]cc(O)s1 + [H] | 5.001 |
| C-H | CN(C)c1c[c]c(O)s1 + [H] | 5.025 |